Computed proton affinities (gas phase, 298.15 K, ±1.9 kJ/mol):

OC1CCCC2CCC12

ion formed: atom, proton affinity (kJ/mol)
[OH2+]C1CCCC2CCC12: O, 814.5

C=CCCCS(C)=O

C=CCCCS(C)=[OH+]: O, 901.9

C#CCSSCF

C#CCS[SH+]CF: S, 779.1
C#CC[SH+]SCF: S, 778.0